# Calculated vibrations (gas phase, harmonic)

## CC(=O)N/C=C/[C@@H](F)C=O, C6H8FNO2

Vibrational wavenumbers, cm⁻¹: 23, 33, 55, 79, 103, 116, 207, 262, 284, 358, 419, 499, 509, 519, 605, 624, 657, 836, 866, 967, 992, 1004, 1038, 1059, 1064, 1183, 1213, 1244, 1292, 1315, 1320, 1370, 1401, 1408, 1477, 1497, 1540, 1729, 1779, 1791, 2961, 3052, 3057, 3133, 3167, 3174, 3213, 3645
Zero-point energy: 359.7 kJ/mol
Entropy at 298.15 K (vibrations below 60 cm^-1 counted as 60): 446.8 J/(mol K)
Rotational constants (GHz): 2.980, 0.494, 0.464

## CC(=O)N/C=C\[C@@H](F)C=O, C6H8FNO2

Vibrational wavenumbers, cm⁻¹: 16, 51, 77, 103, 150, 152, 198, 263, 337, 345, 437, 520, 546, 589, 607, 662, 682, 723, 933, 980, 990, 998, 1057, 1060, 1095, 1112, 1168, 1261, 1283, 1298, 1330, 1386, 1404, 1416, 1477, 1495, 1546, 1712, 1767, 1780, 2986, 3050, 3056, 3130, 3172, 3215, 3231, 3556
Zero-point energy: 361.3 kJ/mol
Entropy at 298.15 K (vibrations below 60 cm^-1 counted as 60): 433.4 J/(mol K)
Rotational constants (GHz): 2.631, 0.690, 0.575

## N/C=C(/N)C1CC1, C5H10N2

Vibrational wavenumbers, cm⁻¹: 90, 186, 222, 249, 296, 303, 330, 429, 557, 599, 733, 772, 784, 814, 834, 858, 931, 950, 1053, 1062, 1094, 1127, 1140, 1176, 1201, 1214, 1229, 1305, 1372, 1460, 1473, 1516, 1643, 1651, 1748, 3141, 3142, 3149, 3168, 3230, 3244, 3509, 3542, 3610, 3638
Zero-point energy: 393.4 kJ/mol
Entropy at 298.15 K (vibrations below 60 cm^-1 counted as 60): 355.2 J/(mol K)
Rotational constants (GHz): 3.389, 2.515, 1.554

## O=[N+]([O-])[C@@H]1CCC[C@@H](Br)C1, C6H10BrNO2

Vibrational wavenumbers, cm⁻¹: 25, 79, 120, 185, 230, 257, 308, 357, 384, 471, 528, 536, 655, 727, 758, 822, 872, 881, 922, 940, 952, 1024, 1058, 1079, 1117, 1123, 1167, 1211, 1242, 1281, 1302, 1305, 1347, 1354, 1384, 1389, 1396, 1397, 1419, 1480, 1488, 1499, 1510, 1610, 3021, 3048, 3049, 3053, 3098, 3102, 3106, 3108, 3125, 3133
Zero-point energy: 430.9 kJ/mol
Entropy at 298.15 K (vibrations below 60 cm^-1 counted as 60): 410.4 J/(mol K)
Rotational constants (GHz): 1.647, 0.560, 0.486

## C[S@@](=O)[C@@H]1C[C@@H]1/C=C/Oc1ccccc1, C12H14O2S

Vibrational wavenumbers, cm⁻¹: 33, 42, 60, 63, 79, 169, 179, 217, 229, 250, 271, 287, 336, 354, 420, 423, 484, 505, 523, 592, 600, 625, 664, 700, 709, 771, 797, 822, 852, 857, 868, 927, 929, 952, 955, 975, 990, 1007, 1012, 1017, 1045, 1053, 1080, 1096, 1103, 1104, 1138, 1168, 1180, 1198, 1210, 1272, 1296, 1314, 1328, 1333, 1355, 1365, 1412, 1456, 1473, 1489, 1492, 1533, 1640, 1647, 1732, 3043, 3144, 3147, 3150, 3159, 3173, 3175, 3176, 3182, 3186, 3193, 3205, 3211, 3240
Zero-point energy: 612.7 kJ/mol
Entropy at 298.15 K (vibrations below 60 cm^-1 counted as 60): 507.5 J/(mol K)
Rotational constants (GHz): 1.120, 0.283, 0.240

## C[S@@](=O)[C@@H]1C[C@H]1/C=C/Oc1ccccc1, C12H14O2S

Vibrational wavenumbers, cm⁻¹: 22, 36, 41, 68, 74, 137, 185, 205, 213, 224, 269, 286, 324, 376, 396, 421, 456, 497, 506, 542, 604, 624, 668, 699, 704, 768, 820, 836, 847, 886, 909, 910, 927, 946, 952, 958, 981, 985, 999, 1017, 1044, 1072, 1076, 1099, 1109, 1127, 1141, 1171, 1189, 1205, 1216, 1255, 1275, 1287, 1326, 1329, 1341, 1355, 1423, 1454, 1470, 1480, 1492, 1530, 1640, 1649, 1731, 3042, 3138, 3147, 3158, 3159, 3163, 3168, 3170, 3186, 3193, 3205, 3210, 3215, 3237
Zero-point energy: 611.3 kJ/mol
Entropy at 298.15 K (vibrations below 60 cm^-1 counted as 60): 513.7 J/(mol K)
Rotational constants (GHz): 2.011, 0.157, 0.153